# Conformers, computed (gas phase, atoms numbered as in the SMILES, hydrogens last, from a machine-learned potential, ±0.4 kJ/mol)

## C[C@@]1(Cl)Cc2cc([Si@@](C)(CCl)CC(F)(F)F)ccc2O[C@@]1(F)Cl

| conformer | shape | relative energy (kJ/mol) |
| --- | --- | --- |
| 1 | C6-C7-Si8-C9 174°; C7-Si8-C10-Cl11 64°; C7-Si8-C12-C13 175°; Si8-C12-C13-F14 176° | 0.00 |
| 2 | C6-C7-Si8-C9 -9°; C7-Si8-C10-Cl11 62°; C7-Si8-C12-C13 167°; Si8-C12-C13-F14 173° | 0.69 |
| 3 | C6-C7-Si8-C9 12°; C7-Si8-C10-Cl11 178°; C7-Si8-C12-C13 -48°; Si8-C12-C13-F14 -169° | 1.44 |
| 4 | C6-C7-Si8-C9 169°; C7-Si8-C10-Cl11 65°; C7-Si8-C12-C13 69°; Si8-C12-C13-F14 -58° | 2.23 |
| 5 | C6-C7-Si8-C9 33°; C7-Si8-C10-Cl11 -179°; C7-Si8-C12-C13 78°; Si8-C12-C13-F14 -53° | 2.51 |

## C[C@@]1(Cl)Cc2cc([Si@@](C)(CCl)CC(F)(F)F)ccc2O[C@]1(F)Cl

| conformer | shape | relative energy (kJ/mol) |
| --- | --- | --- |
| 1 | C6-C7-Si8-C9 -166°; C7-Si8-C10-Cl11 178°; C7-Si8-C12-C13 -47°; Si8-C12-C13-F14 -169° | 0.00 |
| 2 | C6-C7-Si8-C9 173°; C7-Si8-C10-Cl11 64°; C7-Si8-C12-C13 170°; Si8-C12-C13-F14 53° | 0.59 |
| 3 | C6-C7-Si8-C9 -1°; C7-Si8-C10-Cl11 -60°; C7-Si8-C12-C13 -170°; Si8-C12-C13-F14 -176° | 1.64 |
| 4 | C6-C7-Si8-C9 170°; C7-Si8-C10-Cl11 65°; C7-Si8-C12-C13 68°; Si8-C12-C13-F14 62° | 2.18 |
| 5 | C6-C7-Si8-C9 6°; C7-Si8-C10-Cl11 178°; C7-Si8-C12-C13 70°; Si8-C12-C13-F14 62° | 2.44 |

## C[C@@]1(Cl)Cc2cc([Si@](C)(CCl)CC(F)(F)F)ccc2O[C@@]1(F)Cl

| conformer | shape | relative energy (kJ/mol) |
| --- | --- | --- |
| 1 | C6-C7-Si8-C9 -172°; C7-Si8-C10-Cl11 -62°; C7-Si8-C12-C13 -171°; Si8-C12-C13-F14 -54° | 0.00 |
| 2 | C6-C7-Si8-C9 169°; C7-Si8-C10-Cl11 -178°; C7-Si8-C12-C13 48°; Si8-C12-C13-F14 -71° | 0.56 |
| 3 | C6-C7-Si8-C9 116°; C7-Si8-C10-Cl11 -64°; C7-Si8-C12-C13 -168°; Si8-C12-C13-F14 -53° | 1.31 |
| 4 | C6-C7-Si8-C9 -7°; C7-Si8-C10-Cl11 -177°; C7-Si8-C12-C13 -78°; Si8-C12-C13-F14 -67° | 1.53 |
| 5 | C6-C7-Si8-C9 143°; C7-Si8-C10-Cl11 60°; C7-Si8-C12-C13 173°; Si8-C12-C13-F14 -64° | 2.57 |

## C[C@@]1(Cl)Cc2cc([Si@](C)(CCl)CC(F)(F)F)ccc2O[C@]1(F)Cl

| conformer | shape | relative energy (kJ/mol) |
| --- | --- | --- |
| 1 | C6-C7-Si8-C9 -172°; C7-Si8-C10-Cl11 -63°; C7-Si8-C12-C13 -172°; Si8-C12-C13-F14 -54° | 0.00 |
| 2 | C6-C7-Si8-C9 169°; C7-Si8-C10-Cl11 -179°; C7-Si8-C12-C13 49°; Si8-C12-C13-F14 169° | 0.65 |
| 3 | C6-C7-Si8-C9 168°; C7-Si8-C10-Cl11 58°; C7-Si8-C12-C13 171°; Si8-C12-C13-F14 57° | 2.24 |
| 4 | C6-C7-Si8-C9 140°; C7-Si8-C10-Cl11 61°; C7-Si8-C12-C13 172°; Si8-C12-C13-F14 -64° | 2.38 |
| 5 | C6-C7-Si8-C9 135°; C7-Si8-C10-Cl11 62°; C7-Si8-C12-C13 173°; Si8-C12-C13-F14 -63° | 2.41 |

## C[C@@]1(Cl)Cc2ccc(N)cc2C[C@@H]1Cl

| conformer | shape | relative energy (kJ/mol) |
| --- | --- | --- |
| 1 | C7-C8-N9-H22 -157° | 0.00 |
| 2 | C7-C8-N9-H22 -156° | 3.47 |

## C[C@@]1(Cl)Cc2ccc(N)cc2C[C@H]1Cl

| conformer | shape | relative energy (kJ/mol) |
| --- | --- | --- |
| 1 | C7-C8-N9-H22 28° | 0.00 |
| 2 | C7-C8-N9-H22 -157° | 4.09 |